Acidities of C#CC(C=CCC(C)=O)OC=C, calculated (gas phase, 298.15 K, from a machine-learned potential, ±0.5 kcal/mol):

ion formed: atom | deprotonation enthalpy (kcal/mol)
- C#CC(C=C[CH-]C(C)=O)OC=C: C | 347.5
- C#CC(C=CCC([CH2-])=O)OC=C: C | 359.5
- [C-]#CC(C=CCC(C)=O)OC=C: C | 367.2